A distorted molecule, calculated forces (eV/Å, ±0.009) and positions (Å). Atoms in the order of the SMILES, hydrogens last

## CC(C)(C)CC(=O)OCCN

Energy above the relaxed shape: 0.454 eV

atom Fx Fy Fz x y z
C1 -2.540 -1.894 -1.061 0.143 -1.689 2.594
C2 0.294 1.009 -0.329 0.168 -1.287 1.118
C3 -0.898 0.189 1.772 -1.182 -0.731 0.698
C4 0.027 -0.946 1.864 0.506 -2.454 0.206
C5 -1.002 -1.427 0.903 1.263 -0.135 1.004
C6 -1.258 2.629 2.199 1.288 0.461 -0.351
O7 1.102 -1.457 -2.143 1.749 0.030 -1.338
O8 0.327 -0.670 -0.247 0.684 1.700 -0.299
C9 -0.091 -0.052 0.959 0.637 2.388 -1.569
C10 -0.792 -0.306 -0.702 -0.597 1.991 -2.303
N11 1.269 0.676 -1.017 -1.817 2.390 -1.557
H12 1.030 1.423 -0.224 -0.603 -2.569 2.733
H13 1.461 -0.289 0.533 1.067 -2.080 2.898
H14 -0.029 0.514 0.368 -0.192 -0.894 3.227
H15 0.022 -0.716 -0.416 -1.426 0.178 1.305
H16 0.282 0.261 -1.092 -1.262 -0.457 -0.323
H17 0.291 0.376 0.112 -1.966 -1.494 0.861
H18 0.251 0.289 0.017 -0.264 -3.239 0.288
H19 -0.002 -0.139 -0.150 1.456 -2.884 0.531
H20 0.122 0.526 -1.439 0.595 -2.178 -0.800
H21 0.422 0.100 0.069 2.202 -0.633 1.194
H22 0.321 -0.092 -0.766 1.027 0.577 1.818
H23 0.153 -0.169 -0.273 1.547 2.202 -2.115
H24 -0.067 0.763 -0.080 0.591 3.410 -1.261
H25 -0.099 -0.432 0.606 -0.594 2.512 -3.287
H26 -0.051 0.564 -0.144 -0.544 0.892 -2.472
H27 -0.487 -0.203 -0.252 -2.630 2.124 -2.069
H28 -0.060 -0.527 0.936 -1.831 1.930 -0.682